# Heats of reaction (computed, gas phase, 298.15 K, ±0.02 eV)

| reaction | type | reaction enthalpy (eV) | Gibbs energy of reaction (eV) |
| --- | --- | --- | --- |
| CCCCCC=S ⇌ S=CCC1CCC1 + hydrogen, [H][H] | reverse of the opening of the four-membered ring with hydrogen | 1.459 | 1.160 |
| C=CCC(C)C + methanethiol, CS ⇌ C=CCC(C)CS + methane, C | reverse of the exchange of groups with methane | -0.176 | -0.068 |
| ClCCc1ccc(Cl)s1 ⇌ C=Cc1ccc(Cl)s1 + hydrogen chloride, Cl | reverse of the addition of hydrogen chloride to the C=C bond | 0.490 | 0.048 |
| propynylcyclopropane, CC#CC1CC1 ⇌ CC#CC1=CC1 + hydrogen, [H][H] | reverse of the hydrogenation of the C=C bond | 2.214 | 1.813 |
| C=CCCC + ethylamine, CCN ⇌ C=CCCCCN + methane, C | reverse of the exchange of groups with methane | -0.110 | -0.034 |
| Fc1cnc(Cl)o1 + hydrogen chloride, Cl ⇌ Fc1cnco1 + chlorine, ClCl | reverse of the chlorination of the aromatic ring | 1.082 | 1.062 |